Reaction energies, calculated (isolated molecules, 298.15 K, machine-learned potential, ±0.03 eV):

| reaction | heat of reaction (eV) | Gibbs energy of reaction (eV) |
| --- | --- | --- |
| C=CC(C=O)OC(=O)CCCO + ClCl ⇌ C=CC(C=O)OC(=O)CC(Cl)CO + Cl | -1.278 | -1.255 |
| C=CC(C=O)OC(=O)CCCO + Br ⇌ CC(Br)C(C=O)OC(=O)CCCO | -0.777 | -0.293 |
| C=CC(C=O)OC(=O)CCCO + BrBr ⇌ O=CC(OC(=O)CCCO)C(Br)CBr | -1.188 | -0.714 |
| C=CC(C=O)OC(=O)CCCO + C ⇌ C=CC(C=O)OC=O + CCCCO | 0.541 | 0.391 |
| C=CC(C=O)OC(=O)CCCO + Cl ⇌ O=CC(CCCl)OC(=O)CCCO | -0.606 | -0.132 |
| C=CC(C=O)OC(=O)CCCO + CO ⇌ C=CC(OC(=O)CCCO)C(O)OC | -0.531 | 0.005 |
| C=CC(C=O)OC(=O)CCCO + C=CC=C ⇌ O=CC(OC(=O)CCCO)C1CC=CCC1 | -1.743 | -1.083 |
| C=CC(C=O)OC(=O)CCCO + ClCl ⇌ C=CC(C=O)OC(=O)C(Cl)CCO + Cl | -1.076 | -1.076 |
| C=CC(C=O)OC(=O)CCO + ClCl ⇌ C=CC(Cl)(C=O)OC(=O)CCO + Cl | -1.074 | -1.025 |
| C=CC(C=O)OC(=O)CCO + CN ⇌ C=CC(C=NC)OC(=O)CCO + O | -0.132 | -0.105 |
| C=CC(C=O)OC(=O)CCO + CO ⇌ C=CC(OC(=O)CCO)C(O)OC | -0.565 | 0.028 |
| C=CC(C=O)OC(=O)CCO + [H][H] ⇌ C=CC(CO)OC(=O)CCO | -0.866 | -0.485 |
| C=CC(C=O)OC(=O)CCO + C ⇌ C=CC(C=O)OC=O + CCCO | 0.543 | 0.427 |
| C=CC(C=O)OC(=O)CCO + O ⇌ CC(O)C(C=O)OC(=O)CCO | -0.519 | -0.024 |
| C=CC(C=O)OC(=O)CCO + O ⇌ C=CC(O)C=O + O=C(O)CCO | 0.023 | -0.030 |
| C=CC(C=O)OC(=O)CCO + Cl ⇌ CC(Cl)C(C=O)OC(=O)CCO | -0.717 | -0.242 |
| C=CC(C=O)OC(=O)Cc1ccc(N)cc1 + O ⇌ Nc1ccc(CC(=O)OC(C=O)CCO)cc1 | -0.395 | 0.153 |
| C=CC(C=O)OC(=O)Cc1ccc(N)cc1 + C=CC=C ⇌ Nc1ccc(CC(=O)OC(C=O)C2CC=CCC2)cc1 | -1.831 | -1.156 |
| C=CC(C=O)OC(=O)Cc1ccc(N)cc1 + ClCl ⇌ C=CC(Cl)(C=O)OC(=O)Cc1ccc(N)cc1 + Cl | -1.179 | -1.126 |
| C=CC(C=O)OC(=O)Cc1ccc(N)cc1 + C ⇌ C=CC(C=O)OC=O + CCc1ccc(N)cc1 | 0.422 | 0.292 |
| C=CC(C=O)OC(=O)Cc1ccc(N)cc1 + ClCl ⇌ C=CC(C=O)OC(=O)C(Cl)c1ccc(N)cc1 + Cl | -1.138 | -1.095 |
| C=CC(C=O)OC(=O)Cc1ccc(N)cc1 + Br ⇌ CC(Br)C(C=O)OC(=O)Cc1ccc(N)cc1 | -0.812 | -0.327 |
| C=CC(C=O)OC(=O)Cc1ccc(N)cc1 + Br ⇌ Nc1ccc(CC(=O)OC(C=O)CCBr)cc1 | -0.859 | -0.352 |
| C=CC(C=O)OC(=O)Cc1ccc(N)cc1 + O[N+](=O)[O-] ⇌ C=CC(C=O)OC(=O)Cc1ccc(N)c([N+](=O)[O-])c1 + O | -1.412 | -1.312 |
| C=CC(CC#N)OC(=O)CC(F)(F)F + Cl ⇌ CC(Cl)C(CC#N)OC(=O)CC(F)(F)F | -0.763 | -0.282 |
| C=CC(CC#N)OC(=O)CC(F)(F)F + Cl ⇌ N#CCC(CCCl)OC(=O)CC(F)(F)F | -0.719 | -0.235 |
| C=CC(CC#N)OC(=O)CC(F)(F)F + ClCl ⇌ C=CC(Cl)(CC#N)OC(=O)CC(F)(F)F + Cl | -1.121 | -1.074 |
| C=CC(CC#N)OC(=O)CC(F)(F)F + BrBr ⇌ N#CCC(OC(=O)CC(F)(F)F)C(Br)CBr | -1.226 | -0.693 |
| C=CC(CC#N)OC(=O)CC(F)(F)F + C ⇌ C=CC(CC#N)OC(=O)CC + FC(F)F | 0.187 | 0.084 |
| C=CC(CC#N)OC(=O)CC(F)(F)F + Br ⇌ N#CCC(CCBr)OC(=O)CC(F)(F)F | -0.791 | -0.296 |
| C=CC(CC#N)OC(=O)CC(F)(F)F + O ⇌ C=CC(CC(N)=O)OC(=O)CC(F)(F)F | -0.794 | -0.320 |
| C=CC(CC#N)OC(=O)CC(F)(F)F + O ⇌ C=CC(O)CC#N + O=C(O)CC(F)(F)F | 0.119 | 0.035 |